Computed enthalpies of isomers (isolated molecules, 298.15 K)

C12H20O2 (±0.2 kcal/mol)

| isomer | enthalpy above the lowest of these (kcal/mol) |
| --- | --- |
| CC(C)(C)/C=C\C(=O)OCC1CCC1 | 5.3 |
| CC(C)(C)/C=C/C(=O)OCC1CCC1 | 0.0 |

C10H10O2 (±0.5 kcal/mol)

| isomer | enthalpy above the lowest of these (kcal/mol) |
| --- | --- |
| O=CCC(=O)Cc1ccccc1 | 27.5 |
| O=C1CC[C@@H]1Oc1ccccc1 | 48.5 |
| O=C(O)[C@@H]1CCc2ccccc21 | 0.0 |
| O=C(/C=C/CO)c1ccccc1 | 37.0 |
| COC1=C[C@@H]1Oc1ccccc1 | 95.0 |
| CC(=O)c1ccc([C@@H]2CO2)cc1 | 44.6 |
| COC(=O)/C=C/c1ccccc1 | 23.6 |
| COc1ccc(CC=C=O)cc1 | 50.5 |
| CC(=O)c1ccccc1C(C)=O | 19.8 |
| C=Cc1cccc(OC)c1C=O | 48.8 |
| CC#CC[C@@H](C=O)c1ccco1 | 78.1 |
| C=CCc1cccc(C(=O)O)c1 | 16.2 |